# Bond lengths and angles of O/N=C(\OC(F)(F)F)c1ccccc1/C=C\c1ccccc1 (computed, gas phase, atoms numbered as in the SMILES, hydrogens last)

| bond | length (Å) |
| --- | --- |
| O1-N2 | 1.387 |
| N2=C3 | 1.274 |
| C3-O4 | 1.388 |
| O4-C5 | 1.353 |
| C5-F6 | 1.330 |
| C5-F7 | 1.317 |
| C5-F8 | 1.334 |
| C3-C9 | 1.474 |
| C9:C10 | 1.395 |
| C10:C11 | 1.387 |
| C11:C12 | 1.391 |
| C12:C13 | 1.387 |
| C13:C14 | 1.398 |
| C14-C15 | 1.474 |
| C15=C16 | 1.343 |
| C16-C17 | 1.472 |
| C17:C18 | 1.398 |
| C18:C19 | 1.390 |
| C19:C20 | 1.390 |
| C20:C21 | 1.392 |
| C21:C22 | 1.389 |
| C14:C9 | 1.405 |
| C22:C17 | 1.398 |
| O1-H23 | 0.960 |
| C10-H24 | 1.080 |
| C11-H25 | 1.080 |
| C12-H26 | 1.081 |
| C13-H27 | 1.081 |
| C15-H28 | 1.084 |
| C16-H29 | 1.084 |
| C18-H30 | 1.082 |
| C19-H31 | 1.081 |
| C20-H32 | 1.081 |
| C21-H33 | 1.081 |
| C22-H34 | 1.081 |

| angle | value (degrees) |
| --- | --- |
| O1-N2-C3 | 112.6 |
| N2-C3-O4 | 120.5 |
| N2-C3-C9 | 120.1 |
| O4-C3-C9 | 119.4 |
| C3-O4-C5 | 116.7 |
| O4-C5-F6 | 112.0 |
| O4-C5-F7 | 107.7 |
| O4-C5-F8 | 112.5 |
| F6-C5-F7 | 109.2 |
| F6-C5-F8 | 107.1 |
| F7-C5-F8 | 108.3 |
| C3-C9-C10 | 118.0 |
| C3-C9-C14 | 121.4 |
| C10-C9-C14 | 120.7 |